**Dissociation curves, computed (gas phase, molecules kept rigid in the shapes that they have in contact, zero with the same shapes far apart, from a machine-learned potential, ±0.1 kcal/mol)**

C=C[C@@H](Cl)CC and c1ccncc1, Cl···H

distance (Å)	interaction energy (kcal/mol)
2.43	-2.8
2.63	-4.5
2.83	-4.9
3.03	-4.6
3.23	-4.2
3.53	-3.4
3.83	-2.7
4.33	-1.7
4.83	-1.2
5.83	-0.5
6.83	-0.3
8.83	-0.1

C=C=C and Fc1ccccc1, C···C

distance (Å)	interaction energy (kcal/mol)
3.09	-0.9
3.29	-2.3
3.49	-2.6
3.69	-2.4
3.89	-2.1
4.19	-1.5
4.49	-1.1
4.99	-0.6
5.49	-0.3
6.49	-0.1
7.49	0.0
9.49	0.0